## Computed geometry (isolated molecules, Å, at the energy minimum)

22
C7H11ClO3
C 0.441 0.467 1.656
H 1.140 -3.730 0.595
H 0.380 1.541 1.792
H 1.473 -3.469 -1.111
C -2.427 2.443 -1.134
C -0.839 0.526 -0.546
C 0.435 0.144 0.175
O -0.275 2.817 -0.184
H -1.694 0.020 -0.097
H 2.828 -3.639 0.033
H -2.584 2.002 -2.118
H -2.471 3.526 -1.197
Cl -0.946 -0.264 2.515
H 1.292 0.661 -0.258
H -0.782 0.176 -1.579
C 1.825 -3.254 -0.104
H 1.343 0.084 2.119
H -3.223 2.079 -0.486
C -1.096 2.016 -0.578
O 2.777 -1.105 0.423
C 1.821 -1.774 0.127
O 0.581 -1.269 -0.041

Structure: CC(=O)C[C@@H](CCl)OC(C)=O

29
C9H15NO4
C -1.744 1.057 -2.149
H 0.277 -2.201 0.088
O 2.173 -1.551 -1.481
H -3.125 2.471 -2.916
H -1.208 0.141 3.603
C 0.204 -0.818 2.249
H -0.139 -1.072 4.325
H 3.490 1.168 -0.539
C -0.200 -0.268 3.594
C -0.340 -0.495 -1.032
O -1.026 1.026 -3.115
H 0.864 0.806 0.203
C 0.901 0.337 -0.780
N -0.801 -0.977 1.353
H -1.462 -2.129 -0.233
O -1.515 0.348 -1.026
O 1.361 -1.118 1.996
H -3.851 1.207 -1.897
C -2.998 1.870 -2.024
H -0.262 -0.982 -2.002
C 3.406 0.109 -0.296
H 4.283 -0.431 -0.639
H -1.713 -0.630 1.584
H -2.938 2.507 -1.144
H 3.315 0.015 0.787
H 0.957 1.136 -1.524
C -0.586 -1.542 0.038
C 2.169 -0.483 -0.908
H 0.510 0.501 3.884

Structure: CC(=O)C[C@@H](CNC(C)=O)OC(C)=O

30
C9H17O3P
C -0.360 -1.296 1.264
O -0.873 -0.111 -0.697
H -2.184 -4.248 1.478
C -1.258 -3.694 1.360
H -0.076 -1.220 2.318
H 0.142 2.072 0.619
H 2.843 1.412 -1.984
O -2.675 -1.815 0.995
O -2.070 1.794 -0.754
H -0.962 0.232 -3.240
H -2.436 1.236 -3.226
H -2.496 -0.479 -2.757
H 1.394 2.312 -1.490
H 0.634 1.147 2.034
C -0.653 0.082 0.718
C -1.553 -2.228 1.183
C 3.059 2.050 0.906
H -0.606 -3.854 2.218
P 2.098 0.658 0.190
C -1.647 0.810 -1.303
H 0.495 -1.741 0.751
C 0.466 1.085 0.955
H -1.581 0.460 1.143
H 3.193 1.895 1.976
H 2.561 3.008 0.746
H 1.259 0.645 -2.091
C -1.902 0.433 -2.731
H -0.727 -4.054 0.478
C 1.868 1.329 -1.504
H 4.045 2.082 0.445

Structure: CC(=O)C[C@@H](CP(C)C)OC(C)=O